## Proton affinities, computed (gas phase, 298.15 K, ±0.02 eV)

### CCc1cc(C(C)C)nc(S(C)(=O)=O)n1

ion formed: atom, proton affinity (eV)
- CCc1cc(C(C)C)[nH+]c(S(C)(=O)=O)n1: N, 9.593
- CCc1cc(C(C)C)nc(S(C)(=O)=O)[nH+]1: N, 9.574
- CCc1cc(C(C)C)nc(S(C)(=O)=[OH+])n1: O, 8.950

### COC(CNC(C)=O)(OC)c1ccncc1

- COC(CNC(C)=O)(OC)c1cc[nH+]cc1: N, 10.108
- COC(CNC(C)=[OH+])(OC)c1ccncc1: O, 9.518

### CC(=O)OCC(=O)OO

- CC(=[OH+])OCC(=O)OO: O, 8.442
- CC(=O)OCC(=[OH+])OO: O, 8.420
- CC(=O)[OH+]CC(=O)OO: O, 7.679

### CSc1ccc(C2CC2)o1

- C[SH+]c1ccc(C2CC2)o1: S, 8.671

### CS(=O)(=O)CC(=O)CBr

- CS(=O)(=[OH+])CC(=O)CBr: O, 8.385
- CS(=O)(=O)CC(=[OH+])CBr: O, 8.342

### C=CC(OC=CC(N)=O)c1ccc([N+](=O)[O-])cc1

- C=CC(OC=CC(N)=[OH+])c1ccc([N+](=O)[O-])cc1: O, 9.305

### COC(=O)C1COC(CO)C1

- COC(=[OH+])C1COC(CO)C1: O, 9.095
- COC(=O)C1C[OH+]C(CO)C1: O, 8.968
- C[OH+]C(=O)C1COC(CO)C1: O, 8.656

### CC(F)c1ccc(C#N)cc1

- CC(F)c1ccc(C#[NH+])cc1: N, 8.449